Calculated positions (Å), displacements from the relaxed shape (Å), forces (kcal/mol/Å, ±0.2) and work on the way back, half of force times distance (kcal/mol), a distorted molecule. Atoms in the order of the SMILES, hydrogens last

# C=C[C@@H](CO)S/C=C\C=O

atom	x (Å)	y (Å)	z (Å)	dx (Å)	dy (Å)	dz (Å)	Fx (kcal/mol/Å)	Fy (kcal/mol/Å)	Fz (kcal/mol/Å)	work (kcal/mol)
C1	-2.608	0.039	0.828	0.025	0.058	0.022	-47.7	-106.7	-153.3	5.4
C2	-1.945	0.070	-0.431	0.116	0.031	-0.034	-121.1	-47.3	46.4	8.5
C3	-0.894	0.988	-0.808	-0.001	0.087	-0.053	91.2	-144.7	183.5	11.2
C4	-0.414	1.857	0.276	0.042	-0.032	-0.041	-41.3	93.0	32.9	3.0
O5	0.579	2.831	-0.189	0.027	0.072	-0.044	27.2	-96.7	-10.8	2.9
S6	0.560	-0.167	-1.266	0.036	-0.043	0.043	-0.9	34.1	-62.8	2.1
C7	0.737	-1.218	0.051	-0.027	-0.107	-0.058	56.8	58.1	-123.0	0.3
C8	1.803	-1.817	0.353	-0.046	0.045	-0.012	131.1	-114.6	41.6	5.8
C9	3.097	-1.923	-0.626	0.066	-0.023	-0.131	-19.5	-28.6	106.0	7.3
O10	4.024	-2.675	-0.268	0.031	-0.068	0.011	-46.6	50.0	-46.7	2.7
H11	-3.567	-0.742	0.888	-0.091	-0.072	-0.094	64.4	54.0	2.2	5.0
H12	-2.297	0.520	1.635	-0.005	-0.060	-0.003	26.5	48.1	78.3	1.6
H13	-2.510	-0.588	-1.277	-0.072	-0.003	-0.078	42.0	39.6	44.8	3.3
H14	-1.153	1.348	-1.609	-0.034	-0.116	0.054	-44.9	104.2	-192.8	10.5
H15	-1.342	2.510	0.577	-0.039	-0.008	-0.009	37.7	-22.6	-8.8	0.6
H16	-0.105	1.367	1.230	0.029	0.016	0.015	-0.2	-1.4	-22.6	0.2
H17	1.257	2.099	-0.522	-0.029	-0.116	-0.076	-30.0	62.0	15.1	3.7
H18	0.017	-1.115	0.617	0.094	0.012	-0.176	-163.4	6.2	135.6	19.6
H19	1.742	-2.452	1.357	-0.132	0.028	0.105	17.1	28.5	-55.2	3.6
H20	2.986	-1.140	-1.398	-0.027	0.091	-0.024	21.8	-15.3	-10.4	0.9

Sum of the work: 98.2 kcal/mol. Energy above the relaxed shape: 97.2 kcal/mol